Calculated positions (bohr), displacements from the relaxed shape (bohr), forces (hartree/bohr, ±0.00018) and work on the way back, half of force times distance (hartree), distorted molecules. Atoms in the order of the SMILES, hydrogens last

O=C1NC(=O)[C@H](B(O)O)[C@@H]1Cc1ccccc1

Positions:
O1 1.083 -7.192 -0.289
C2 -0.623 -5.480 -0.422
N3 -2.764 -5.938 -1.692
C4 -4.214 -3.662 -1.998
O5 -6.386 -3.765 -2.894
C6 -2.759 -1.640 -0.876
B7 -1.831 0.095 -3.168
O8 -1.605 2.671 -3.207
O9 -1.420 -1.103 -5.428
C10 -0.568 -2.857 0.439
C11 2.115 -1.561 0.414
C12 2.213 1.095 1.438
C13 0.383 2.070 3.320
C14 0.511 4.462 4.164
C15 2.470 5.961 3.263
C16 4.090 5.026 1.476
C17 3.875 2.584 0.493
H18 -3.377 -7.702 -2.406
H19 -3.954 -0.449 0.319
H20 -1.667 3.337 -1.435
H21 -0.751 -0.119 -6.767
H22 -1.212 -3.025 2.714
H23 3.183 -2.795 1.454
H24 2.567 -1.651 -1.681
H25 -0.945 0.557 4.107
H26 -0.798 5.045 5.500
H27 2.457 7.997 3.735
H28 5.375 6.559 0.599
H29 5.219 2.147 -0.950

Displacements:
O1 0.062 -0.081 -0.106
C2 0.000 0.077 0.032
N3 0.128 0.002 -0.016
C4 0.159 0.128 -0.092
O5 0.088 -0.019 -0.120
C6 0.069 -0.053 0.053
B7 0.052 0.047 0.110
O8 -0.076 0.082 -0.004
O9 -0.062 0.111 0.022
C10 0.077 0.001 -0.100
C11 0.160 0.079 0.026
C12 0.141 0.073 0.028
C13 -0.038 0.167 0.054
C14 -0.071 0.087 0.008
C15 0.066 -0.046 0.058
C16 0.021 -0.120 0.117
C17 -0.021 -0.099 0.018
H18 0.034 -0.076 -0.010
H19 0.074 -0.014 0.034
H20 0.069 0.018 0.124
H21 0.026 -0.013 -0.002
H22 -0.024 0.020 0.189
H23 -0.100 0.054 0.053
H24 -0.019 -0.022 -0.102
H25 0.068 -0.110 0.063
H26 -0.079 0.028 -0.095
H27 -0.067 0.069 -0.153
H28 -0.115 0.158 0.000
H29 0.042 0.109 0.034

Forces:
O1 -0.0446 0.0606 0.0101
C2 0.0797 -0.0971 -0.0170
N3 -0.0460 0.0083 -0.0214
C4 -0.0687 -0.0734 -0.0179
O5 0.0531 0.0163 0.0183
C6 0.0038 0.0507 -0.0118
B7 -0.0033 0.0106 -0.0327
O8 0.0010 0.0021 0.0478
O9 -0.0016 -0.0145 0.0194
C10 0.0026 0.0187 0.0947
C11 -0.0664 0.0035 -0.0476
C12 -0.0965 -0.0593 0.0469
C13 0.0097 -0.0828 -0.0231
C14 0.0165 -0.0055 -0.0066
C15 -0.0090 0.0304 -0.0010
C16 0.0223 0.0570 -0.0201
C17 0.0749 0.0811 -0.0219
H18 0.0160 0.0343 0.0142
H19 0.0013 -0.0046 0.0001
H20 0.0008 -0.0074 -0.0335
H21 0.0018 0.0106 -0.0048
H22 0.0184 0.0008 -0.0559
H23 0.0372 -0.0297 0.0205
H24 0.0094 0.0054 0.0262
H25 0.0152 0.0313 -0.0108
H26 -0.0207 0.0164 0.0227
H27 0.0067 -0.0160 -0.0004
H28 -0.0154 -0.0359 0.0137
H29 0.0016 -0.0122 -0.0080

Work:
O1 0.0044
C2 0.0040
N3 0.0028
C4 0.0093
O5 -0.0011
C6 0.0015
B7 0.0016
O8 0.0000
O9 0.0005
C10 0.0046
C11 0.0058
C12 0.0083
C13 0.0077
C14 0.0009
C15 0.0010
C16 0.0044
C17 0.0050
H18 0.0011
H19 -0.0001
H20 0.0021
H21 0.0000
H22 0.0055
H23 0.0021
H24 0.0015
H25 0.0015
H26 0.0000
H27 0.0007
H28 0.0020
H29 0.0008

Sum of the work: 0.0782 hartree. Energy above the relaxed shape: 0.0790 hartree

CC(=O)CCC(=O)/N=C/c1cccs1

Positions:
C1 5.272 1.454 -0.003
C2 3.173 3.035 -0.117
O3 2.207 3.775 1.372
C4 2.151 3.278 -3.239
C5 -0.559 4.785 -3.255
C6 -2.542 3.475 -1.633
O7 -4.522 4.488 -1.145
N8 -1.985 0.682 -1.224
C9 -2.473 -0.139 0.828
C10 -2.595 -2.789 1.203
C11 -2.586 -4.111 3.715
C12 -2.650 -6.600 3.173
C13 -1.707 -7.243 1.208
S14 -1.776 -4.742 -1.101
H15 5.968 1.728 2.308
H16 4.818 -0.386 -0.226
H17 6.720 2.010 -1.291
H18 3.673 4.639 -4.094
H19 2.033 1.458 -3.617
H20 -1.288 4.787 -5.272
H21 -0.577 6.617 -2.456
H22 -3.183 1.201 2.565
H23 -2.803 -3.401 5.440
H24 -2.274 -7.896 5.206
H25 -1.744 -9.309 0.475

Displacements:
C1 -0.053 -0.048 -0.189
C2 0.210 -0.004 0.078
O3 0.404 -0.167 -0.191
C4 0.095 -0.057 -0.350
C5 -0.077 0.126 -0.183
C6 0.040 0.108 0.003
O7 -0.080 0.027 -0.253
N8 0.294 -0.038 0.176
C9 0.143 0.048 0.016
C10 -0.170 0.072 -0.123
C11 0.117 -0.092 0.082
C12 -0.254 0.074 -0.321
C13 0.174 0.220 0.123
S14 0.001 0.273 -0.082
H15 -0.052 -0.008 0.207
H16 -0.046 0.097 -0.093
H17 -0.055 -0.011 -0.114
H18 0.174 0.251 -0.167
H19 0.052 0.000 0.123
H20 -0.213 0.041 -0.225
H21 -0.193 0.030 -0.087
H22 -0.158 0.164 0.142
H23 0.312 -0.415 0.096
H24 0.266 0.038 0.119
H25 -0.176 0.060 0.032

Forces:
C1 0.0962 0.0216 0.0916
C2 0.1887 -0.1707 -0.4608
O3 -0.2857 0.2264 0.4265
C4 0.0050 0.1502 0.0672
C5 0.0227 -0.0583 -0.0165
C6 0.0095 -0.0271 -0.0245
O7 0.0098 -0.0158 0.0109
N8 0.0074 0.0967 -0.1104
C9 -0.0552 0.0050 0.1376
C10 0.0176 -0.0173 0.1042
C11 -0.0283 0.0634 -0.1325
C12 -0.0200 -0.0199 0.2936
C13 0.0542 -0.1200 -0.2624
S14 0.0080 -0.0427 0.0013
H15 -0.0097 -0.0129 -0.0685
H16 -0.0157 -0.0614 -0.0105
H17 0.0131 0.0005 -0.0065
H18 -0.0277 -0.0383 0.0043
H19 -0.0036 -0.0800 -0.0406
H20 0.0061 0.0037 0.0254
H21 0.0129 0.0235 -0.0009
H22 0.0177 -0.0322 -0.0379
H23 -0.0109 0.0386 0.0644
H24 -0.0241 0.0259 -0.0648
H25 0.0121 0.0411 0.0100

Work:
C1 0.0117
C2 -0.0022
O3 0.1173
C4 0.0158
C5 0.0030
C6 0.0013
O7 0.0020
N8 0.0105
C9 0.0027
C10 0.0085
C11 0.0100
C12 0.0453
C13 0.0246
S14 0.0059
H15 0.0068
H16 0.0021
H17 0.0000
H18 0.0076
H19 0.0026
H20 0.0034
H21 0.0009
H22 0.0067
H23 0.0066
H24 0.0066
H25 -0.0003

Sum of the work: 0.2995 hartree. Energy above the relaxed shape: 0.2934 hartree

Cc1ccc(C(=S)C[C@@H]2CO2)cc1

Positions:
C1 6.685 3.119 1.180
C2 4.404 2.744 0.398
C3 2.964 0.848 1.794
C4 1.029 -0.083 0.801
C5 -0.195 0.970 -1.249
C6 -2.626 0.359 -2.434
S7 -3.570 -0.143 -5.567
C8 -4.563 -1.017 -0.301
C9 -4.661 -3.980 -0.479
C10 -5.510 -5.483 2.110
O11 -2.643 -4.519 1.685
C12 1.176 2.635 -2.842
C13 3.585 3.299 -1.635
H14 7.036 5.609 1.108
H15 8.625 2.729 0.130
H16 7.436 2.673 3.538
H17 3.245 0.164 3.577
H18 -0.534 -1.434 2.067
H19 -6.471 -0.437 -1.041
H20 -4.157 -0.259 1.216
H21 -4.463 -4.672 -2.019
H22 -5.878 -4.102 4.042
H23 -6.077 -7.196 1.525
H24 0.742 3.100 -4.470
H25 4.743 4.878 -2.863

Displacements:
C1 -0.305 -0.351 -0.159
C2 -0.060 0.173 -0.017
C3 -0.023 -0.084 -0.051
C4 0.387 -0.195 -0.186
C5 0.073 0.083 0.121
C6 0.095 0.370 -0.108
S7 -0.120 -0.126 -0.237
C8 0.061 0.014 0.147
C9 -0.134 -0.107 -0.205
C10 -0.155 -0.297 0.102
O11 0.078 0.408 0.246
C12 -0.054 0.113 -0.019
C13 0.044 -0.057 0.302
H14 -0.093 0.090 -0.108
H15 0.118 0.051 -0.059
H16 0.125 -0.241 0.248
H17 -0.427 -0.119 -0.082
H18 -0.102 -0.232 -0.053
H19 0.026 0.069 0.080
H20 0.187 -0.028 -0.211
H21 0.184 0.185 0.048
H22 0.119 -0.016 0.434
H23 0.003 -0.104 -0.349
H24 0.205 -0.034 0.174
H25 0.088 0.239 0.211

Forces:
C1 0.2690 0.1284 0.1228
C2 -0.0684 -0.1540 0.1784
C3 0.0874 0.0561 0.0098
C4 -0.2021 -0.0835 0.0203
C5 0.0000 0.0384 -0.1179
C6 -0.0501 -0.0863 0.0101
S7 0.0262 0.0226 0.0578
C8 -0.0666 -0.0576 -0.2264
C9 0.0124 0.1385 0.3112
C10 0.0762 0.1750 0.0011
O11 -0.0597 -0.0622 -0.0376
C12 0.0825 -0.0645 0.2238
C13 -0.0895 0.1372 -0.3039
H14 -0.0066 -0.0637 0.0073
H15 -0.0508 -0.0068 0.0094
H16 -0.0350 0.0093 -0.0725
H17 0.0329 -0.0076 0.0450
H18 0.0591 0.0325 -0.0361
H19 0.0153 0.0046 0.0122
H20 0.0338 0.0594 0.1596
H21 0.0255 -0.1003 -0.1892
H22 -0.0104 -0.0540 -0.0651
H23 -0.0116 -0.0697 0.0040
H24 -0.0466 0.0506 -0.1528
H25 -0.0230 -0.0424 0.0286

Work:
C1 0.0733
C2 0.0128
C3 0.0036
C4 0.0329
C5 0.0055
C6 0.0189
S7 0.0098
C8 0.0191
C9 0.0401
C10 0.0318
O11 0.0196
C12 0.0080
C13 0.0518
H14 0.0030
H15 0.0034
H16 0.0123
H17 0.0084
H18 0.0058
H19 -0.0008
H20 0.0145
H21 0.0115
H22 0.0143
H23 -0.0029
H24 0.0189
H25 0.0031

Sum of the work: 0.4188 hartree. Energy above the relaxed shape: 0.4229 hartree

Cc1nccc(CCl)n1

Positions:
C1 -1.340 2.658 -4.135
C2 -0.765 0.704 -2.176
N3 -1.206 -1.706 -2.775
C4 -0.635 -3.422 -1.017
C5 0.354 -2.776 1.315
C6 0.741 -0.215 1.752
C7 1.823 0.732 4.192
Cl8 -0.250 0.047 6.769
N9 0.189 1.528 0.023
H10 0.338 2.989 -5.284
H11 -1.856 4.431 -3.240
H12 -2.842 2.002 -5.369
H13 -0.992 -5.375 -1.509
H14 0.780 -4.181 2.733
H15 3.611 -0.178 4.623
H16 2.029 2.522 4.109

Displacements:
C1 0.000 0.000 0.000
C2 0.000 0.000 0.000
N3 0.000 0.000 0.000
C4 0.000 0.000 0.000
C5 0.000 0.000 0.000
C6 0.000 0.000 0.000
C7 0.000 0.000 0.000
Cl8 0.000 0.000 0.000
N9 0.000 0.000 0.000
H10 0.000 0.000 0.000
H11 0.000 0.000 0.000
H12 0.000 0.000 0.000
H13 0.000 0.000 0.000
H14 0.000 0.000 0.000
H15 0.000 0.000 0.000
H16 -0.027 -0.244 0.009

Forces:
C1 0.0000 -0.0004 0.0002
C2 -0.0002 0.0006 -0.0002
N3 0.0000 0.0005 -0.0004
C4 0.0001 -0.0007 0.0010
C5 -0.0003 -0.0001 -0.0009
C6 -0.0001 -0.0034 0.0004
C7 -0.0131 -0.1213 0.0036
Cl8 -0.0003 -0.0003 0.0006
N9 0.0005 0.0002 0.0005
H10 0.0001 0.0000 -0.0001
H11 -0.0001 0.0001 0.0001
H12 0.0001 0.0000 0.0000
H13 0.0000 0.0001 0.0001
H14 -0.0001 0.0002 -0.0001
H15 -0.0003 -0.0016 -0.0002
H16 0.0136 0.1258 -0.0044

Work:
C1 0.0000
C2 0.0000
N3 0.0000
C4 0.0000
C5 0.0000
C6 0.0000
C7 0.0000
Cl8 0.0000
N9 0.0000
H10 0.0000
H11 0.0000
H12 0.0000
H13 0.0000
H14 0.0000
H15 0.0000
H16 0.0156

Sum of the work: 0.0156 hartree. Energy above the relaxed shape: 0.0136 hartree

Clc1cccnc1Br

Positions:
Cl1 -5.185 0.591 -1.731
C2 -2.081 0.291 -0.635
C3 -0.504 -1.248 -1.821
C4 2.000 -1.502 -0.888
C5 2.621 -0.075 1.161
N6 1.069 1.485 2.360
C7 -1.217 1.726 1.515
Br8 -3.469 3.874 3.279
H9 -1.087 -2.319 -3.471
H10 3.308 -2.722 -1.751
H11 4.529 -0.201 2.092

Displacements:
Cl1 -0.027 -0.046 0.026
C2 0.050 -0.051 -0.012
C3 -0.050 0.031 -0.003
C4 0.014 -0.009 -0.006
C5 -0.027 -0.011 -0.052
N6 0.025 -0.014 -0.015
C7 0.058 0.038 0.032
Br8 -0.014 -0.036 0.066
H9 -0.015 0.025 -0.026
H10 -0.032 0.016 0.013
H11 0.000 -0.040 0.087

Forces:
Cl1 0.0098 -0.0003 0.0042
C2 -0.0425 0.0457 0.0318
C3 0.0473 -0.0364 -0.0220
C4 -0.0314 0.0124 -0.0040
C5 0.0471 -0.0086 0.0225
N6 -0.0086 0.0143 0.0098
C7 -0.0178 -0.0143 -0.0180
Br8 0.0043 -0.0024 -0.0031
H9 -0.0011 0.0025 0.0038
H10 0.0133 -0.0126 -0.0089
H11 -0.0204 -0.0004 -0.0161

Work:
Cl1 0.0001
C2 0.0024
C3 0.0017
C4 0.0003
C5 0.0012
N6 0.0003
C7 0.0011
Br8 0.0001
H9 0.0000
H10 0.0004
H11 0.0007

Sum of the work: 0.0082 hartree. Energy above the relaxed shape: 0.0080 hartree